Computed acidities (isolated molecules, 298.15 K, ±2 kJ/mol)

**N#CCC(=S)OCCl**

ion formed,atom,deprotonation enthalpy (kJ/mol)
N#C[CH-]C(=S)OCCl,C,1342.8

**N#CCCC(=S)OCB(O)O**

ion formed,atom,deprotonation enthalpy (kJ/mol)
N#CCCC(=S)OCB([O-])O,O,1428.6
N#C[CH-]CC(=S)OCB(O)O,C,1478.8

**N#CCCC(=S)OCCc1ccccc1**

ion formed,atom,deprotonation enthalpy (kJ/mol)
N#C[CH-]CC(=S)OCCc1ccccc1,C,1504.6